Conformers of C#Cc1ncccc1CO, computed (isolated molecules, atoms numbered as in the SMILES, hydrogens last, machine-learned potential, ±0.1 kcal/mol)

conformer	shape	relative energy (kcal/mol)
1	C7-C8-C9-O10 0°; C8-C9-O10-H17 180°	0.00
2	C7-C8-C9-O10 12°; C8-C9-O10-H17 75°	0.22